## Calculated bonds broken and formed (isolated molecules, 298.15 K, bond dissociation enthalpies in kcal/mol, ±0.5 kcal/mol)

C=CCCC(=O)C(=O)O + hydrogen chloride (Cl) -> O=C(O)C(=O)CCCl + ethylene (C=C); broken C-C in C=CCCC(=O)C(=O)O 100.1, Cl-H in hydrogen chloride (Cl) 103.0; formed C-Cl in O=C(O)C(=O)CCCl 83.1, C-H in ethylene (C=C) 110.5; ΔH 203.1 - 193.6 = 9.5 kcal/mol